# Calculated bond lengths and angles of COC(=O)[C@@H]1C[C@H]1B(O)O (gas phase, atoms numbered as in the SMILES, hydrogens last)

bond: length (Å)
- C1-O2: 1.431
- O2-C3: 1.343
- C3=O4: 1.207
- C3-C5: 1.479
- C5-C6: 1.496
- C6-C7: 1.506
- C7-B8: 1.552
- B8-O9: 1.363
- B8-O10: 1.367
- C7-C5: 1.527

angle: value (degrees)
- C1-O2-C3: 114.4
- O2-C3-O4: 123.5
- O2-C3-C5: 111.3
- O4-C3-C5: 125.2
- C3-C5-C6: 116.8
- C3-C5-C7: 116.0
- C6-C5-C7: 59.7
- C5-C6-C7: 61.2
- C6-C7-B8: 119.2
- C6-C7-C5: 59.1
- B8-C7-C5: 117.2
- C7-B8-O9: 118.3
- C7-B8-O10: 123.8
- O9-B8-O10: 117.9